# Computed geometry (gas phase, Å, at the energy minimum)

25
C11H12FN
H 4.67 -0.72 2.89
F -3.75 2.19 -3.37
C 3.15 -0.25 1.63
H 0.94 -2.73 0.95
H -4.43 2.26 -1.49
H 4.57 0.90 2.50
H 0.71 1.43 -0.01
C -3.67 0.31 -1.94
C 1.36 -1.73 0.98
C -2.74 -0.48 -1.39
H 2.87 1.80 1.06
H -4.56 -0.14 -2.36
C -3.61 1.80 -2.03
H -2.67 2.20 -1.67
C -0.64 -0.96 -0.24
C -1.49 -0.07 -0.79
H 3.12 -2.36 2.03
H -2.94 -1.55 -1.38
C 0.65 -0.69 0.39
H -1.24 0.98 -0.79
H -0.94 -2.01 -0.24
C 2.44 0.81 1.04
C 2.59 -1.53 1.59
C 1.22 0.59 0.43
N 4.41 -0.04 2.19

Structure: Nc1ccc(/C=C/C=C\CF)cc1

25
C11H12FN
H -0.13 -0.02 -1.43
C -0.94 -1.91 -0.87
H -1.25 4.93 0.47
H -1.45 -4.95 0.22
C 1.91 0.23 0.40
C 1.68 1.56 0.29
F -1.15 4.81 -1.53
H 2.91 -0.07 0.67
C -0.85 -3.02 -0.03
H -1.71 -1.89 -1.64
H 1.12 4.16 -0.17
C -1.08 4.16 -0.29
H 2.52 2.23 0.42
H -1.88 3.43 -0.25
C 0.39 2.19 0.07
H 0.25 -3.91 1.58
H -0.49 1.57 0.10
N -1.78 -4.06 -0.11
C 0.16 -3.05 0.93
H 1.83 -2.04 1.79
C 0.94 -0.86 0.23
C 1.04 -1.99 1.05
H -2.23 -4.15 -1.01
C -0.06 -0.85 -0.74
C 0.25 3.51 -0.13

Structure: Nc1ccc(/C=C\C=C\CF)cc1